Conformers (computed, isolated molecules, atoms numbered as in the SMILES, hydrogens last, ±0.4 kJ/mol):

**CC(=O)[C@H]1CCCC[C@H](CCC(F)(F)F)[C@@H]1C#N**

conformer	shape	relative energy (kJ/mol)
1	C1-C2-C4-C5 51°; C8-C9-C10-C11 178°; C9-C10-C11-C12 -165°; C10-C11-C12-F13 62°	0.0
2	C1-C2-C4-C5 51°; C8-C9-C10-C11 -60°; C9-C10-C11-C12 172°; C10-C11-C12-F13 -61°	4.4
3	C1-C2-C4-C5 68°; C8-C9-C10-C11 56°; C9-C10-C11-C12 64°; C10-C11-C12-F13 -71°	10.1
4	C1-C2-C4-C5 94°; C8-C9-C10-C11 55°; C9-C10-C11-C12 65°; C10-C11-C12-F13 50°	10.4
5	C1-C2-C4-C5 -51°; C8-C9-C10-C11 -178°; C9-C10-C11-C12 -62°; C10-C11-C12-F13 -50°	11.6

**CC(=O)[C@H]1CCCC[C@@H](CCC(F)(F)F)[C@H]1C#N**

conformer	shape	relative energy (kJ/mol)
1	C1-C2-C4-C5 53°; C8-C9-C10-C11 -176°; C9-C10-C11-C12 60°; C10-C11-C12-F13 -72°	0.0
2	C1-C2-C4-C5 51°; C8-C9-C10-C11 -174°; C9-C10-C11-C12 168°; C10-C11-C12-F13 59°	1.7
3	C1-C2-C4-C5 -87°; C8-C9-C10-C11 -178°; C9-C10-C11-C12 59°; C10-C11-C12-F13 49°	7.3
4	C1-C2-C4-C5 -51°; C8-C9-C10-C11 -59°; C9-C10-C11-C12 -172°; C10-C11-C12-F13 -178°	9.0

**C=CCC(=O)/C=C/CCO**

conformer	shape	relative energy (kJ/mol)
1	C1-C2-C3-C4 -114°; C2-C3-C4-O5 -105°; C3-C4-C6-C7 -176°; C6-C7-C8-C9 -100°; C7-C8-C9-O10 66°	0.0
2	C1-C2-C3-C4 -127°; C2-C3-C4-O5 -97°; C3-C4-C6-C7 -3°; C6-C7-C8-C9 -108°; C7-C8-C9-O10 66°	1.8
3	C1-C2-C3-C4 128°; C2-C3-C4-O5 7°; C3-C4-C6-C7 -3°; C6-C7-C8-C9 -127°; C7-C8-C9-O10 -61°	4.0
4	C1-C2-C3-C4 -127°; C2-C3-C4-O5 -6°; C3-C4-C6-C7 1°; C6-C7-C8-C9 -124°; C7-C8-C9-O10 -61°	4.0
5	C1-C2-C3-C4 -124°; C2-C3-C4-O5 -92°; C3-C4-C6-C7 -2°; C6-C7-C8-C9 -116°; C7-C8-C9-O10 -174°	5.7

**C=CCC(=O)/C=C\CCO**

conformer	shape	relative energy (kJ/mol)
1	C1-C2-C3-C4 -130°; C2-C3-C4-O5 -7°; C3-C4-C6-C7 -155°; C6-C7-C8-C9 -96°; C7-C8-C9-O10 59°; hydrogen bond O10-H···O5 1.96 Å	0.0
2	C1-C2-C3-C4 115°; C2-C3-C4-O5 -168°; C3-C4-C6-C7 148°; C6-C7-C8-C9 98°; C7-C8-C9-O10 -58°; hydrogen bond O10-H···O5 1.94 Å	5.6
3	C1-C2-C3-C4 -115°; C2-C3-C4-O5 -103°; C3-C4-C6-C7 167°; C6-C7-C8-C9 84°; C7-C8-C9-O10 -178°	8.7
4	C1-C2-C3-C4 -117°; C2-C3-C4-O5 -101°; C3-C4-C6-C7 165°; C6-C7-C8-C9 90°; C7-C8-C9-O10 62°	9.6
5	C1-C2-C3-C4 114°; C2-C3-C4-O5 99°; C3-C4-C6-C7 -167°; C6-C7-C8-C9 -85°; C7-C8-C9-O10 -60°	10.8

**NC/C(C[SiH3])=N/O**

conformer	shape	relative energy (kJ/mol)
1	H8-N1-C2-C3 -171°; N1-C2-C3-C4 62°; C2-C3-C4-Si5 93°; C3-N6-O7-H17 -180°	0.0
2	H8-N1-C2-C3 167°; N1-C2-C3-C4 -58°; C2-C3-C4-Si5 92°; C3-N6-O7-H17 -180°	0.7
3	H8-N1-C2-C3 55°; N1-C2-C3-C4 174°; C2-C3-C4-Si5 -94°; C3-N6-O7-H17 -180°	0.9

**N#C/C=N/C(=O)Cc1ccccc1**

conformer	shape	relative energy (kJ/mol)
1	C3-N4-C5-O6 81°; N4-C5-C7-C8 73°; C5-C7-C8-C9 -104°	0.0
2	C3-N4-C5-O6 -79°; N4-C5-C7-C8 -70°; C5-C7-C8-C9 -73°	0.0
3	C3-N4-C5-O6 47°; N4-C5-C7-C8 172°; C5-C7-C8-C9 71°	5.8